**Electron affinities of radicals (computed, gas phase, 298.15 K, ±0.5 kcal/mol)**

| radical | anion | electron affinity (kcal/mol) |
| --- | --- | --- |
| COC(C)=N[CH]C(C)=O | COC(C)=N[CH-]C(C)=O | 37.4 |
| [CH2]C(=O)CN=C(C)OC | [CH2-]C(=O)CN=C(C)OC | 45.8 |
| COOC(=O)[CH]C(C)(C)C | COOC(=O)[CH-]C(C)(C)C | 45.6 |
| C=C(COC=CC(F)(F)F)B([O])O | C=C(COC=CC(F)(F)F)B([O-])O | 83.1 |